**Enthalpies of homolysis (computed, gas phase, 298.15 K, some bonds left out, machine-learned potential, ±0.02 eV)**

CN=C(CF)C1CC1

bond  radicals formed          enthalpy of homolysis (eV)
C-N   [CH3] + [N]=C(CF)C1CC1   3.189
C-C   CN=[C]C1CC1 + [CH2]F     3.709
C-F   [CH2]C(=NC)C1CC1 + [F]   4.303
C-C   CN=[C]CF + [CH]1CC1      4.211
C-H   [CH2]N=C(CF)C1CC1 + [H]  3.770
C-H   CN=C([CH]F)C1CC1 + [H]   3.791
C-H   CN=C(CF)[C]1CC1 + [H]    4.264
C-H   CN=C(CF)C1[CH]C1 + [H]   4.728

CN=C(CF)CC(=O)OC

bond  radicals formed             enthalpy of homolysis (eV)
C-N   [CH3] + COC(=O)CC(=[N])CF   3.197
C-C   CN=[C]CC(=O)OC + [CH2]F     3.848
C-F   [CH2]C(CC(=O)OC)=NC + [F]   4.380
C-C   CN=[C]CF + [CH2]C(=O)OC     3.627
C-C   [CH2]C(CF)=NC + CO[C]=O     3.553
C-O   CN=C(CF)C[C]=O + C[O]       4.356
C-O   CN=C(CF)CC([O])=O + [CH3]   3.858
C-H   [CH2]N=C(CF)CC(=O)OC + [H]  3.799
C-H   CN=C([CH]F)CC(=O)OC + [H]   3.840
C-H   CN=C([CH]C(=O)OC)CF + [H]   3.877
C-H   [CH2]OC(=O)CC(CF)=NC + [H]  4.324

CN=C(CN)CC(C)=O

bond  radicals formed             enthalpy of homolysis (eV)
C-N   [CH3] + CC(=O)CC(=[N])CN    3.179
C-C   CN=[C]CC(C)=O + [CH2]N      3.494
C-N   [CH2]C(CC(C)=O)=NC + [NH2]  3.323
C-C   CN=[C]CN + [CH2]C(C)=O      3.518
C-C   [CH2]C(CN)=NC + C[C]=O      3.212
C-C   CN=C(CN)C[C]=O + [CH3]      3.692
C-H   [CH2]N=C(CN)CC(C)=O + [H]   3.802
C-H   CN=C([CH]N)CC(C)=O + [H]    3.301
N-H   CN=C(C[NH])CC(C)=O + [H]    4.412
C-H   CN=C([CH]C(C)=O)CN + [H]    4.027
C-H   [CH2]C(=O)CC(CN)=NC + [H]   4.188

CN=C(CN)CC(F)F

bond  radicals formed            enthalpy of homolysis (eV)
C-N   [CH3] + [N]=C(CN)CC(F)F    3.167
C-C   CN=[C]CC(F)F + [CH2]N      3.461
C-N   [CH2]C(CC(F)F)=NC + [NH2]  3.231
C-C   CN=[C]CN + [CH2]C(F)F      3.803
C-C   [CH2]C(CN)=NC + F[CH]F     3.686
C-F   CN=C(CN)C[CH]F + [F]       5.243
C-H   [CH2]N=C(CN)CC(F)F + [H]   3.835
C-H   CN=C([CH]N)CC(F)F + [H]    3.305
N-H   CN=C(C[NH])CC(F)F + [H]    4.339
C-H   CN=C([CH]C(F)F)CN + [H]    4.003
C-H   CN=C(CN)C[C](F)F + [H]     4.403

CN=C(CNC(C)=O)B(O)O

bond  radicals formed                enthalpy of homolysis (eV)
C-N   [CH3] + CC(=O)NCC(=[N])B(O)O   3.046
C-C   CN=[C]B(O)O + [CH2]NC(C)=O     3.431
C-N   [CH2]C(=NC)B(O)O + CC([NH])=O  3.679
C-N   CN=C(C[NH])B(O)O + C[C]=O      4.262
C-C   CN=C(CN[C]=O)B(O)O + [CH3]     3.901
C-B   CN=[C]CNC(C)=O + O[B]O         4.427
B-O   CN=C([B]O)CNC(C)=O + [OH]      6.601
C-H   [CH2]N=C(CNC(C)=O)B(O)O + [H]  3.686
C-H   CN=C([CH]NC(C)=O)B(O)O + [H]   3.375
C-H   [CH2]C(=O)NCC(=NC)B(O)O + [H]  4.305
O-H   CN=C(CNC(C)=O)B([O])O + [H]    4.931

CN=C(CO)CC#N

bond  radicals formed         enthalpy of homolysis (eV)
C-N   [CH3] + [N]=C(CO)CC#N   3.291
C-C   CN=[C]CC#N + [CH2]O     3.767
C-O   [CH2]C(CC#N)=NC + [OH]  3.656
C-C   CN=[C]CO + [CH2]C#N     3.469
C-C   [CH2]C(CO)=NC + [C]#N   4.694
C-H   [CH2]N=C(CO)CC#N + [H]  3.889
C-H   CN=C([CH]O)CC#N + [H]   3.415
O-H   CN=C(C[O])CC#N + [H]    4.715
C-H   CN=C([CH]C#N)CO + [H]   3.844